# Electron affinities of radicals (computed, isolated molecules, 298.15 K, ±0.5 kcal/mol)

| radical | anion | electron affinity (kcal/mol) |
| --- | --- | --- |
| O=C1[CH]C(O)CN1Br | O=C1[CH-]C(O)CN1Br | 57.6 |
| [O]C1CC(=O)N(Br)C1 | O=C1CC([O-])CN1Br | 64.6 |